Calculated conformers (gas phase, atoms numbered as in the SMILES, hydrogens last, ±0.004 eV)

N[C@@H](c1ccccc1)S(=O)(=O)N[C@H]1C[C@@H]2C[C@@H]3CC[C@@H]3C[C@@H]2N1:

conformer: shape | relative energy (eV)
1: H24-N1-C2-C3 -58°; N1-C2-C3-C4 -119°; N1-C2-S9-O10 63°; C2-S9-N12-C13 129°; S9-N12-C13-C14 175° | 0.000
2: H24-N1-C2-C3 58°; N1-C2-C3-C4 20°; N1-C2-S9-O10 48°; C2-S9-N12-C13 -88°; S9-N12-C13-C14 170° | 0.010
3: H24-N1-C2-C3 178°; N1-C2-C3-C4 16°; N1-C2-S9-O10 41°; C2-S9-N12-C13 133°; S9-N12-C13-C14 169° | 0.070
4: H24-N1-C2-C3 176°; N1-C2-C3-C4 14°; N1-C2-S9-O10 52°; C2-S9-N12-C13 -121°; S9-N12-C13-C14 83° | 0.077
5: H24-N1-C2-C3 176°; N1-C2-C3-C4 39°; N1-C2-S9-O10 57°; C2-S9-N12-C13 -97°; S9-N12-C13-C14 178° | 0.153

C#CC(=C)CO/C=C\CCl:

1: C2-C3-C5-O6 177°; C3-C5-O6-C7 -79°; C5-O6-C7-C8 163°; C7-C8-C9-Cl10 -102° | 0.000
2: C2-C3-C5-O6 49°; C3-C5-O6-C7 65°; C5-O6-C7-C8 -146°; C7-C8-C9-Cl10 123° | 0.057
3: C2-C3-C5-O6 -179°; C3-C5-O6-C7 -176°; C5-O6-C7-C8 -166°; C7-C8-C9-Cl10 116° | 0.062
4: C2-C3-C5-O6 56°; C3-C5-O6-C7 68°; C5-O6-C7-C8 173°; C7-C8-C9-Cl10 -111° | 0.072